## Enthalpies of isomers of C4H9NO5 (computed, isolated molecules, 298.15 K, ±1.9 kJ/mol)

isomer                   enthalpy above the lowest of these (kJ/mol)
COC(O)(C[N+](=O)[O-])OC  0
COC(CO)(OC)[N+](=O)[O-]  43